## Bond lengths and angles, computed (gas phase, atoms numbered as in the SMILES, hydrogens last)

### COCNCCN

bond: length (Å)
C1-O2: 1.409
O2-C3: 1.423
C3-N4: 1.429
N4-C5: 1.453
C5-C6: 1.515
C6-N7: 1.466

angle: value (degrees)
C1-O2-C3: 112.3
O2-C3-N4: 116.1
C3-N4-C5: 114.7
N4-C5-C6: 109.5
C5-C6-N7: 109.3

### N[C@H]1CCC=C[C@H]1[C@H]1CO1

bond: length (Å)
N1-C2: 1.463
C2-C3: 1.527
C3-C4: 1.525
C4-C5: 1.499
C5=C6: 1.334
C6-C7: 1.502
C7-C8: 1.514
C8-C9: 1.462
C9-O10: 1.430
C7-C2: 1.537
O10-C8: 1.436

angle: value (degrees)
N1-C2-C3: 114.3
N1-C2-C7: 109.8
C3-C2-C7: 110.8
C2-C3-C4: 111.2
C3-C4-C5: 111.8
C4-C5-C6: 123.6
C5-C6-C7: 124.0
C6-C7-C8: 113.5
C6-C7-C2: 111.0
C8-C7-C2: 111.7
C7-C8-C9: 124.0
C7-C8-O10: 117.7
C9-C8-O10: 59.1
C8-C9-O10: 59.5

### N[C@H]1CCC=C[C@@H]1[C@@H]1CO1

bond: length (Å)
N1-C2: 1.462
C2-C3: 1.519
C3-C4: 1.523
C4-C5: 1.501
C5=C6: 1.334
C6-C7: 1.506
C7-C8: 1.506
C8-C9: 1.463
C9-O10: 1.430
C7-C2: 1.526
O10-C8: 1.428

angle: value (degrees)
N1-C2-C3: 109.7
N1-C2-C7: 109.6
C3-C2-C7: 109.7
C2-C3-C4: 110.7
C3-C4-C5: 111.3
C4-C5-C6: 123.1
C5-C6-C7: 123.6
C6-C7-C8: 109.6
C6-C7-C2: 111.3
C8-C7-C2: 111.0
C7-C8-C9: 122.0
C7-C8-O10: 116.0
C9-C8-O10: 59.3
C8-C9-O10: 59.1